## Computed bonds broken and formed (gas phase, 298.15 K, bond dissociation enthalpies in kJ/mol, ±2 kJ/mol)

CONc1ccccc1 + OO -> ONc1ccccc1 + COO: ΔH -7.0 kJ/mol
  broken: N-O in CONc1ccccc1 176.7, O-O in OO 209.5
  formed: N-O in ONc1ccccc1 208.9, O-O in COO 184.3

COc1cc[nH]c1 + ClCl -> ClCOc1cc[nH]c1 + Cl: ΔH -129.6 kJ/mol
  broken: C-H in COc1cc[nH]c1 407.1, Cl-Cl in ClCl 242.0
  formed: C-Cl in ClCOc1cc[nH]c1 347.6, H-Cl in Cl 431.1

COc1cncn1C + Cl -> Cn1cncc1OCCl + [H][H]: ΔH 62.8 kJ/mol
  broken: C-H in COc1cncn1C 413.0, Cl-H in Cl 431.1
  formed: C-Cl in Cn1cncc1OCCl 345.9, H-H in [H][H] 435.4